Conformers of C#CC[C@@H]1C=C1NC(C)=O (calculated, gas phase, atoms numbered as in the SMILES, hydrogens last, ±0.4 kJ/mol)

| conformer | shape | relative energy (kJ/mol) |
| --- | --- | --- |
| 1 | C2-C3-C4-C5 144°; C5-C6-N7-C8 0°; C6-N7-C8-C9 0° | 0.00 |
| 2 | C2-C3-C4-C5 43°; C5-C6-N7-C8 -174°; C6-N7-C8-C9 -2° | 2.74 |
| 3 | C2-C3-C4-C5 -88°; C5-C6-N7-C8 -1°; C6-N7-C8-C9 0° | 3.56 |
| 4 | C2-C3-C4-C5 141°; C5-C6-N7-C8 0°; C6-N7-C8-C9 -176° | 4.46 |
| 5 | C2-C3-C4-C5 -86°; C5-C6-N7-C8 179°; C6-N7-C8-C9 1° | 6.41 |